## Bond dissociation enthalpies of C=CCNCBr (computed, isolated molecules, 298.15 K, ±0.4 kcal/mol)

bond: radicals formed | bond dissociation enthalpy (kcal/mol)
- C-C: vinyl radical ([CH]=C) + [CH2]NCBr | 94.9
- C-N: allyl radical ([CH2]C=C) + [NH]CBr | 73.6
- C-N: C=CC[NH] + [CH2]Br | 88.9
- C-Br: [CH2]NCC=C + bromine atom ([Br]) | 69.2
- C-H: [CH]=CCNCBr + hydrogen atom ([H]) | 111.8
- C-H: C=[C]CNCBr + hydrogen atom ([H]) | 109.3
- C-H: C=C[CH]NCBr + hydrogen atom ([H]) | 80.9
- N-H: C=CC[N]CBr + hydrogen atom ([H]) | 101.0
- C-H: C=CCN[CH]Br + hydrogen atom ([H]) | 98.1